Computed electron affinities of radicals (gas phase, 298.15 K, ±0.5 kcal/mol)

radical: anion | electron affinity (kcal/mol)
- CSC(N)(O)CC[NH]: CSC(N)(O)CC[NH-] | 29.1
- N#C[CH]CC(N)(O)O: N#C[CH-]CC(N)(O)O | 39.6
- CSCC([NH])(O)P(C)C: CSCC([NH-])(O)P(C)C | 40.3
- N#C[CH]C(N)(O)C1CO1: N#C[CH-]C(N)(O)C1CO1 | 46.3
- N#CCC([NH])(O)C1CO1: N#CCC([NH-])(O)C1CO1 | 50.9
- N#CCCC([NH])(O)O: N#CCCC([NH-])(O)O | 53.3
- [NH]C(O)(CCl)CCO: [NH-]C(O)(CCl)CCO | 53.9
- NC(O)([S])CC(F)(F)F: NC(O)([S-])CC(F)(F)F | 67.0
- NC(O)(CCl)CC[O]: NC(O)(CCl)CC[O-] | 68.4
- N#CCC(N)([O])C1CO1: N#CCC(N)([O-])C1CO1 | 68.5
- NC([O])(CCl)CCO: NC([O-])(CCl)CCO | 70.0
- N#CCCC(N)([O])O: N#CCCC(N)([O-])O | 71.2
- NC([O])(F)CCO: NC([O-])(F)CCO | 80.7